Conformers, calculated (isolated molecules, atoms numbered as in the SMILES, hydrogens last, from a machine-learned potential, ±0.4 kJ/mol)

CCO[C@@]1(NC(=O)c2ccccc2)CCCC[C@H]1O:

| conformer | shape | relative energy (kJ/mol) |
| --- | --- | --- |
| 1 | C1-C2-O3-C4 171°; C2-O3-C4-N5 -70°; O3-C4-N5-C6 94°; C4-N5-C6-O7 -1°; N5-C6-C8-C9 -26°; O3 on C4 equatorial; N5 on C4 axial; O19 on C18 axial; hydrogen bond O19-H···O3 2.12 Å | 0.0 |
| 2 | C1-C2-O3-C4 -82°; C2-O3-C4-N5 -48°; O3-C4-N5-C6 89°; C4-N5-C6-O7 2°; N5-C6-C8-C9 23°; O3 on C4 axial; N5 on C4 equatorial; O19 on C18 equatorial | 2.5 |
| 3 | C1-C2-O3-C4 167°; C2-O3-C4-N5 -59°; O3-C4-N5-C6 -43°; C4-N5-C6-O7 -14°; N5-C6-C8-C9 156°; O3 on C4 axial; N5 on C4 equatorial; O19 on C18 equatorial; hydrogen bond O19-H···O7 1.80 Å | 5.9 |
| 4 | C1-C2-O3-C4 -180°; C2-O3-C4-N5 45°; O3-C4-N5-C6 61°; C4-N5-C6-O7 6°; N5-C6-C8-C9 -158°; O3 on C4 equatorial; N5 on C4 axial; O19 on C18 axial; hydrogen bond O19-H···O3 2.11 Å | 8.3 |
| 5 | C1-C2-O3-C4 -164°; C2-O3-C4-N5 48°; O3-C4-N5-C6 58°; C4-N5-C6-O7 9°; N5-C6-C8-C9 -23°; O3 on C4 axial; N5 on C4 equatorial; O19 on C18 equatorial | 11.3 |

CCOC1(NC(=O)c2cnccc2CNC)CCCC1:

| conformer | shape | relative energy (kJ/mol) |
| --- | --- | --- |
| 1 | C1-C2-O3-C4 -178°; C2-O3-C4-N5 -67°; O3-C4-N5-C6 90°; C4-N5-C6-O7 8°; N5-C6-C8-C9 -140°; hydrogen bond N5-H···N15 1.93 Å | 0.0 |
| 2 | C1-C2-O3-C4 163°; C2-O3-C4-N5 -74°; O3-C4-N5-C6 -177°; C4-N5-C6-O7 -4°; N5-C6-C8-C9 145°; hydrogen bond N5-H···N15 1.90 Å | 4.9 |
| 3 | C1-C2-O3-C4 -180°; C2-O3-C4-N5 56°; O3-C4-N5-C6 65°; C4-N5-C6-O7 1°; N5-C6-C8-C9 147°; hydrogen bond N5-H···N15 1.95 Å | 9.1 |
| 4 | C1-C2-O3-C4 -165°; C2-O3-C4-N5 77°; O3-C4-N5-C6 177°; C4-N5-C6-O7 9°; N5-C6-C8-C9 46°; hydrogen bond N15-H···O7 2.22 Å | 14.5 |
| 5 | C1-C2-O3-C4 174°; C2-O3-C4-N5 -71°; O3-C4-N5-C6 148°; C4-N5-C6-O7 2°; N5-C6-C8-C9 46°; hydrogen bond N15-H···O7 2.16 Å | 16.4 |

CCO[C@@]1(NC(C)=O)[C@@H](C)[C@@H]2CN(C#COC)C[C@@H]21:

| conformer | shape | relative energy (kJ/mol) |
| --- | --- | --- |
| 1 | C1-C2-O3-C4 171°; C2-O3-C4-N5 61°; O3-C4-N5-C6 -86°; C4-N5-C6-C7 -178° | 0.0 |
| 2 | C1-C2-O3-C4 -167°; C2-O3-C4-N5 -52°; O3-C4-N5-C6 94°; C4-N5-C6-C7 -180° | 1.9 |
| 3 | C1-C2-O3-C4 -166°; C2-O3-C4-N5 -42°; O3-C4-N5-C6 -64°; C4-N5-C6-C7 -172° | 4.0 |
| 4 | C1-C2-O3-C4 171°; C2-O3-C4-N5 62°; O3-C4-N5-C6 -87°; C4-N5-C6-C7 -175° | 4.5 |
| 5 | C1-C2-O3-C4 -110°; C2-O3-C4-N5 56°; O3-C4-N5-C6 78°; C4-N5-C6-C7 170° | 11.2 |

CCO[C@@]1(NC(C)=O)[C@@H]2CN(C#COC)C[C@@H]2[C@@H]1C:

| conformer | shape | relative energy (kJ/mol) |
| --- | --- | --- |
| 1 | C1-C2-O3-C4 170°; C2-O3-C4-N5 55°; O3-C4-N5-C6 63°; C4-N5-C6-C7 176° | 0.0 |
| 2 | C1-C2-O3-C4 170°; C2-O3-C4-N5 56°; O3-C4-N5-C6 61°; C4-N5-C6-C7 -177° | 0.1 |
| 3 | C1-C2-O3-C4 -171°; C2-O3-C4-N5 -52°; O3-C4-N5-C6 -54°; C4-N5-C6-C7 -170°; hydrogen bond N5-H···N11 2.20 Å | 1.9 |
| 4 | C1-C2-O3-C4 -64°; C2-O3-C4-N5 -41°; O3-C4-N5-C6 -58°; C4-N5-C6-C7 -164°; hydrogen bond N5-H···N11 2.19 Å | 8.3 |
| 5 | C1-C2-O3-C4 -172°; C2-O3-C4-N5 -61°; O3-C4-N5-C6 91°; C4-N5-C6-C7 179° | 9.7 |

CCO[C@@]1(NC)CC[C@@H]2C[C@@H](CF)C[C@H](F)[C@@H]21:

| conformer | shape | relative energy (kJ/mol) |
| --- | --- | --- |
| 1 | C1-C2-O3-C4 165°; C2-O3-C4-N5 -59°; O3-C4-N5-C6 -56°; C10-C11-C12-F13 63°; C8 on C9 axial; C12 on C11 equatorial; F16 on C15 axial; C4 on C17 equatorial | 0.0 |
| 2 | C1-C2-O3-C4 -164°; C2-O3-C4-N5 59°; O3-C4-N5-C6 60°; C10-C11-C12-F13 63°; C8 on C9 axial; C12 on C11 equatorial; F16 on C15 axial; C4 on C17 equatorial | 0.7 |
| 3 | C1-C2-O3-C4 164°; C2-O3-C4-N5 -59°; O3-C4-N5-C6 -56°; C10-C11-C12-F13 -177°; C8 on C9 axial; C12 on C11 equatorial; F16 on C15 axial; C4 on C17 equatorial | 0.8 |
| 4 | C1-C2-O3-C4 123°; C2-O3-C4-N5 56°; O3-C4-N5-C6 60°; C10-C11-C12-F13 -177°; C8 on C9 axial; C12 on C11 equatorial; F16 on C15 axial; C4 on C17 equatorial | 4.7 |
| 5 | C1-C2-O3-C4 165°; C2-O3-C4-N5 -64°; O3-C4-N5-C6 -54°; C10-C11-C12-F13 -56° | 14.0 |

CCO[C@@]1(NC)CC[C@@H]2C[C@H](CF)C[C@H](F)[C@@H]21:

| conformer | shape | relative energy (kJ/mol) |
| --- | --- | --- |
| 1 | C1-C2-O3-C4 165°; C2-O3-C4-N5 -66°; O3-C4-N5-C6 -43°; C10-C11-C12-F13 63° | 0.0 |
| 2 | C1-C2-O3-C4 -164°; C2-O3-C4-N5 58°; O3-C4-N5-C6 58°; C10-C11-C12-F13 63° | 3.2 |
| 3 | C1-C2-O3-C4 163°; C2-O3-C4-N5 -62°; O3-C4-N5-C6 -43°; C10-C11-C12-F13 169°; C8 on C9 axial; C12 on C11 axial; F16 on C15 axial; C4 on C17 equatorial | 7.0 |
| 4 | C1-C2-O3-C4 -164°; C2-O3-C4-N5 61°; O3-C4-N5-C6 53°; C10-C11-C12-F13 -60° | 8.3 |
| 5 | C1-C2-O3-C4 171°; C2-O3-C4-N5 164°; O3-C4-N5-C6 62°; C10-C11-C12-F13 -62°; C8 on C9 equatorial; C12 on C11 equatorial; F16 on C15 equatorial; C4 on C17 axial | 12.3 |